# Calculated isomers of C12H13BO3 (isolated molecules, 298.15 K, ±0.011 eV)

isomer                         ΔH relative to the lowest isomer listed (eV)
C=C/C=C(\B(O)O)C(=O)Cc1ccccc1  0.000
C=C/C=C(/B(O)O)C(=O)Cc1ccccc1  0.213